**Bonds broken and formed, calculated (isolated molecules, 298.15 K, bond dissociation enthalpies in kJ/mol, ±2 kJ/mol)**

CC(=O)OC(C)CN(C)C + C → CCC(=O)OC(C)CN(C)C + [H][H]; broken C-H in CC(=O)OC(C)CN(C)C 414.2, C-H in C 438.0; formed C-C in CCC(=O)OC(C)CN(C)C 362.3, H-H in [H][H] 435.4; ΔH 852.2 - 797.7 = 54.5 kJ/mol

CN(C)c1cc(CO)n[nH]1 + S → OCc1cc(S)[nH]n1 + CNC; broken C-N in CN(C)c1cc(CO)n[nH]1 425.6, S-H in S 380.5; formed C-S in OCc1cc(S)[nH]n1 393.7, N-H in CNC 392.6; ΔH 806.1 - 786.3 = 19.8 kJ/mol

O=Cc1cc(C(F)(F)F)no1 + OO → O=Cc1cc(O)no1 + OC(F)(F)F; broken C-C in O=Cc1cc(C(F)(F)F)no1 459.5, O-O in OO 209.5; formed C-O in O=Cc1cc(O)no1 493.5, C-O in OC(F)(F)F 479.6; ΔH 669.0 - 973.1 = -304.1 kJ/mol